# Bond lengths and angles of CP(C)[C@@H]1C[C@@H]1C(C)(C)C (calculated, isolated molecules, atoms numbered as in the SMILES, hydrogens last)

bond: length (Å)
- C1-P2: 1.838
- P2-C3: 1.838
- P2-C4: 1.818
- C4-C5: 1.516
- C5-C6: 1.497
- C6-C7: 1.526
- C7-C8: 1.528
- C7-C9: 1.531
- C7-C10: 1.527
- C6-C4: 1.516

angle: value (degrees)
- C1-P2-C3: 98.4
- C1-P2-C4: 97.9
- C3-P2-C4: 99.3
- P2-C4-C5: 119.7
- P2-C4-C6: 126.2
- C5-C4-C6: 59.2
- C4-C5-C6: 60.4
- C5-C6-C7: 124.1
- C5-C6-C4: 60.4
- C7-C6-C4: 127.4
- C6-C7-C8: 109.5
- C6-C7-C9: 106.8
- C6-C7-C10: 113.8
- C8-C7-C9: 109.0